Computed isomers (isolated molecules, 298.15 K):

C14H10OS (±3 kJ/mol):

isomer	ΔH relative to the lowest isomer listed (kJ/mol)
c1ccc(-c2ccc(-c3ccco3)s2)cc1	52
Sc1ccc2cc(-c3ccccc3)oc2c1	0

C17H19N5 (±4 kJ/mol):

isomer	ΔH relative to the lowest isomer listed (kJ/mol)
N#C[C@H](Cc1ccccn1)c1cccc2c1C[C@@H](NN)NC2	0
c1cc2c(c(/N=N/[C@H]3CCc4cnncc4N3)c1)CCCC2	44
C(#C[C@H]1NCN[C@H]2CC[C@@H]12)c1cc[nH]c1/N=C/c1cc[nH]c1	211

C10H20N2O3S (±1.1 kJ/mol):

isomer	ΔH relative to the lowest isomer listed (kJ/mol)
CC(C)(C)[C@]1([C@H](S)NCC(N)=O)CO[C@@H]1O	20
CC(C)(C)[C@]1([C@@H](S)NCC(N)=O)CO[C@H]1O	7
CC(C)(C)[C@]1([C@H](S)NCC(N)=O)CO[C@H]1O	0
CC(C)(C)[C@]1([C@@H](S)NCC(N)=O)CO[C@@H]1O	19